# Computed geometry (gas phase, Å, at the energy minimum)

14
C4H5N3OS
C -0.2547 -0.6945 0.4754
H -1.2584 -0.5268 0.8458
N -1.5540 1.8067 -0.2340
C 0.3904 -1.9813 0.8509
C 0.3354 0.2375 -0.2776
H 0.4250 -2.0510 1.9435
S 0.3459 2.7188 -1.5651
H -0.2358 -2.8056 0.4927
N -1.0503 3.6380 -1.4081
C -0.3366 1.4832 -0.6181
H 2.0858 -2.8791 0.5493
H 1.3364 0.0804 -0.6516
N -1.9165 3.0201 -0.6966
O 1.6875 -2.0466 0.2936
SMILES: OC/C=C/c1nnns1

14
C4H5N3OS
C 0.9734 0.0410 -0.8881
N -0.5802 -1.2268 0.5440
N -0.7086 -2.4330 1.1400
H -0.5545 2.7746 0.3932
C -0.5319 1.6905 0.3190
S 1.4364 -2.5741 -0.0218
H 0.8983 2.0562 -1.3462
H 1.7262 -0.1338 -1.6442
O -1.8358 1.2837 -0.0409
H -0.2553 1.2889 1.2979
N 0.2489 -3.2560 0.9479
C 0.5026 1.2828 -0.6999
H -1.8666 0.3344 0.1326
C 0.5471 -1.1284 -0.1334
SMILES: OC/C=C\c1nnns1

17
C7H5ClN2O2
C 0.4730 0.6988 0.8884
H 2.0632 -1.2608 -0.0160
H -1.0530 -2.4713 -1.4663
H -0.7189 -0.1768 -0.6846
C 1.1080 -1.1997 -0.5251
H 1.1048 -3.2015 -1.2361
N 1.5653 1.6552 2.5026
H 1.5326 -2.0068 -2.4453
O 0.3334 2.3439 2.3448
C -1.5758 2.1822 0.9385
C -2.6607 2.5521 0.5613
C 0.2287 -0.2594 -0.1684
Cl -4.1235 3.0597 0.0550
O -0.4466 -2.1632 -2.1427
C -0.3077 1.7226 1.3408
N 1.6167 0.7265 1.6619
C 0.8605 -2.2017 -1.6088
SMILES: OC/C=C/c1nnoc1C#CCl

17
C7H5ClN2O2
H 1.5463 2.2725 0.0591
H -0.6336 1.1677 -2.5404
C 1.3870 1.3975 -1.6430
O 0.4087 -1.0973 2.5050
Cl -3.6547 -3.8722 1.3490
C -0.6480 0.2290 -0.6930
H -1.6760 -0.0852 -0.8199
C -0.4370 -1.1116 1.4617
H 1.6960 1.6590 -2.6519
N 1.0663 0.4429 1.1315
C -0.0431 0.9225 -1.6672
H 2.0376 0.5926 -1.2917
O 1.5693 2.5630 -0.8584
N 1.3470 -0.0813 2.2405
C -2.4206 -2.8118 1.4020
C -1.4993 -2.0339 1.4469
C -0.0460 -0.1533 0.5697
SMILES: OC/C=C\c1nnoc1C#CCl

25
C9H13ClO2
O -0.8965 0.0187 -1.6270
C -0.4909 0.3127 -0.3395
C 1.9488 -0.6851 0.0327
C -2.8926 0.2648 0.4275
H -3.2729 -1.2051 -1.1041
H 3.9049 -1.0435 -0.6162
H -4.2373 0.2601 -1.2748
C 3.9475 -0.2005 1.3618
Cl -0.3289 2.1493 -0.1385
H -2.3747 0.1055 -2.9745
C 3.3209 -1.1056 0.3023
H -1.4051 -1.2702 0.7042
H -1.1263 0.1604 1.7002
H -2.2456 1.5427 -1.9455
H -2.9724 1.3458 0.5522
H -3.5762 -0.1971 1.1387
H 3.0843 1.4232 0.7575
C -2.2221 0.4506 -1.9560
C -3.2515 -0.1181 -1.0022
H 4.9806 -0.4980 1.5268
C 0.8487 -0.2262 -0.1501
O 3.9852 1.1483 0.9522
H 3.3382 -2.1413 0.6440
C -1.4683 -0.1797 0.7252
H 3.4024 -0.3115 2.3031
SMILES: OCCC#C[C@]1(Cl)CCCCO1

17
C6H7N3O
H -3.1438 -2.4923 2.5883
H 0.4086 0.9871 -2.8830
C -0.1966 0.5964 -0.9140
N -0.9716 -1.0037 0.9254
H 1.6372 2.5855 -0.5924
N -0.1062 -1.6609 1.7056
H -0.4818 -3.0122 3.2557
C -0.8962 -2.3682 2.5021
H 2.1028 2.6658 -2.2966
H -0.3434 2.3504 -2.0510
C -2.2338 -2.1070 2.1665
C -0.5557 -0.1551 -0.0466
C 1.7169 2.0110 -1.5187
C 0.3345 1.5048 -1.9267
O 2.6506 0.9613 -1.3884
N -2.2658 -1.2388 1.1644
H 2.3443 0.3758 -0.6906
SMILES: OCCC#Cn1nccn1